Computed reaction energies (isolated molecules, 298.15 K, ±0.04 eV)

reaction,type,reaction enthalpy (eV),Gibbs energy of reaction (eV),log10 K
OB(O)C1CCC(Cl)(OC2CCCCN2)S1 + chlorine (ClCl) ⇌ OB(O)C1CCC(Cl)(OC2CC(Cl)CCN2)S1 + hydrogen chloride (Cl),chlorination of a saturated carbon,-1.128,-1.103,18.6
OB(O)C1CCC(Cl)(OC2CCCCN2)S1 + chlorine (ClCl) ⇌ OB(O)C1CCC(Cl)(OC2CCCC(Cl)N2)S1 + hydrogen chloride (Cl),chlorination of a saturated carbon,-1.530,-1.487,25.1
OB(O)C1CCC(Cl)(OC2CCCCN2)S1 + water (O) ⇌ OB(O)C1CCC(O)(OC2CCCCN2)S1 + hydrogen chloride (Cl),exchange of chlorine for hydroxyl,-0.121,-0.063,1.1
OB(O)C1CCC(Cl)(OC2CCCCN2)S1 + hydrogen peroxide (OO) ⇌ O=S1C(B(O)O)CCC1(Cl)OC1CCCCN1 + water (O),oxidation of the sulfur atom with hydrogen peroxide,-2.363,-2.278,38.5
OB(O)C1CCC(Cl)(OC2CCCCN2)S1 ⇌ OB(O)C1CC=C(OC2CCCCN2)S1 + hydrogen chloride (Cl),loss of hydrogen chloride,0.676,0.181,-3.1
CC(=O)OCC(=O)Nc1cccc(C#N)c1 + nitric acid (O[N+](=O)[O-]) ⇌ CC(=O)OCC(=O)Nc1cccc(C#N)c1[N+](=O)[O-] + water (O),nitration of the aromatic ring with nitric acid,-1.005,-0.946,16.0
CC(=O)OCC(=O)Nc1cccc(C#N)c1 + chlorine (ClCl) ⇌ CC(=O)OCC(=O)Nc1ccc(Cl)c(C#N)c1 + hydrogen chloride (Cl),chlorination of the aromatic ring,-1.165,-1.135,19.2
CC(=O)OCC(=O)Nc1cccc(C#N)c1 + water (O) ⇌ CC(=O)OCC(=O)Nc1cccc(C(N)=O)c1,addition of water to the C≡N bond,-0.794,-0.301,5.1
CC(=O)OCC(=O)Nc1cccc(C#N)c1 + methane (C) ⇌ ethane (CC) + N#Cc1cccc(NC(=O)COC=O)c1,exchange of groups with methane,0.459,0.416,-7.0
CC(=O)OCC(=O)Nc1cccc(C#N)c1 + chlorine (ClCl) ⇌ CC(=O)OC(Cl)C(=O)Nc1cccc(C#N)c1 + hydrogen chloride (Cl),chlorination of a saturated carbon,-1.123,-1.081,18.3
CC(=O)OCC(=O)Nc1cccc(C#N)c1 + nitric acid (O[N+](=O)[O-]) ⇌ CC(=O)OCC(=O)Nc1ccc([N+](=O)[O-])c(C#N)c1 + water (O),nitration of the aromatic ring with nitric acid,-1.053,-0.977,16.5
CC(=O)OCC(=O)Nc1cccc(C#N)c1 + chlorine (ClCl) ⇌ N#Cc1cccc(NC(=O)COC(=O)CCl)c1 + hydrogen chloride (Cl),chlorination of a saturated carbon,-1.010,-0.967,16.3
CC(=O)OCC(=O)Nc1cccc(C#N)c1 + chlorine (ClCl) ⇌ CC(=O)OCC(=O)Nc1cc(C#N)ccc1Cl + hydrogen chloride (Cl),chlorination of the aromatic ring,-1.260,-1.255,21.2
CN(C)CNC(=O)CN + water (O) ⇌ CN(C)CN + glycine (NCC(=O)O),hydrolysis of the C(=O)-N bond,0.324,0.241,-4.1
CN(C)CNC(=O)CN + chlorine (ClCl) ⇌ CN(CCl)CNC(=O)CN + hydrogen chloride (Cl),chlorination of a saturated carbon,-1.437,-1.425,24.1
CN(C)CNC(=O)CN + chlorine (ClCl) ⇌ CN(C)C(Cl)NC(=O)CN + hydrogen chloride (Cl),chlorination of a saturated carbon,-1.454,-1.438,24.3
CN(C)CNC(=O)CN + methane (C) ⇌ CC(=O)NCN(C)C + methylamine (CN),exchange of groups with methane,0.277,0.155,-2.6
CN(C)CNC(=O)CN + methane (C) ⇌ ethylamine (CCN) + CN(C)CNC=O,exchange of groups with methane,0.481,0.377,-6.4